Distorted molecules, calculated positions (Å) and forces (meV/Å, ±9). Atoms in the order of the SMILES, hydrogens last

## C=C[C@H](OC/C=C\F)C(C)(C)C

Energy above the relaxed shape: 422 meV

29
positions, forces
C 1.940 -0.693 1.773 709 -2011 932
C 0.906 -1.133 1.058 -49 -361 86
C 0.102 -0.244 0.171 674 857 471
O -1.218 -0.169 0.687 -467 367 -137
C -1.340 0.713 1.800 -722 -2068 1199
C -1.270 2.114 1.444 -909 1413 -1453
C -0.331 2.975 1.776 910 166 498
F 0.716 2.585 2.561 -419 334 -299
C 0.030 -0.707 -1.273 -240 425 -700
C -0.787 0.356 -2.056 2826 -170 -1279
C -0.683 -2.055 -1.386 -651 932 -1872
C 1.463 -0.790 -1.847 -1282 -2604 -917
H 2.535 -1.405 2.418 -818 924 -755
H 2.283 0.313 1.757 84 726 -137
H 0.551 -2.174 1.115 355 478 95
H 0.582 0.776 0.195 -441 -718 -127
H -0.580 0.445 2.541 -36 153 32
H -2.340 0.467 2.256 919 279 -485
H -2.040 2.497 0.752 415 -165 501
H -0.266 4.025 1.492 -33 -393 109
H -1.754 0.434 -1.688 -1712 248 605
H -0.791 0.069 -3.126 -251 25 472
H -0.258 1.338 -2.042 -472 -535 267
H -0.149 -2.828 -0.931 881 -1237 819
H -0.791 -2.332 -2.468 134 273 812
H -1.681 -2.015 -0.974 -202 73 195
H 1.948 0.131 -1.744 913 1317 89
H 2.028 -1.605 -1.333 -268 764 -358
H 1.396 -1.085 -2.947 154 509 1333

## COC(=O)C/C=C\[N+](=O)[O-]

Energy above the relaxed shape: 262 meV

17
positions, forces
C -2.346 -1.919 1.628 -18 -20 -30
O -1.563 -1.432 0.529 -36 -14 65
C -0.713 -0.450 0.846 -104 -149 -152
O -0.590 0.001 1.956 -11 3 36
C 0.051 -0.001 -0.376 310 564 833
C 1.062 1.068 0.047 411 -1243 -6316
C 1.927 1.656 -0.838 -804 -305 1709
N 2.037 1.395 -2.261 -186 -156 195
O 2.912 2.011 -2.855 -28 6 66
O 1.270 0.592 -2.778 -4 1 -8
H -1.697 -2.294 2.414 5 -7 8
H -2.968 -1.123 2.027 1 -1 1
H -2.955 -2.715 1.218 3 13 13
H -0.663 0.361 -1.117 109 113 64
H 0.513 -0.870 -0.844 128 93 51
H 1.091 1.340 1.005 136 1046 3577
H 2.633 2.401 -0.516 92 56 -110